Geometry, computed (isolated molecules, Å, at the energy minimum):

CC(=O)NC(=O)CC(=O)CF, C6H8FNO3

19
CC(=O)NC(=O)CC(=O)CF C6H8FNO3
H 1.9767 -0.2566 2.8790
O 1.2452 0.4820 -2.5883
N 1.5261 0.1763 -0.3832
C -0.7331 0.7103 -1.2673
F -3.2532 0.9471 -0.2410
H 2.6055 -1.3498 1.6314
C 1.1663 0.0663 0.9476
C 0.7290 0.4511 -1.4973
H -3.4667 -1.0552 -0.3712
O 0.0387 0.2590 1.3497
C -1.4308 -0.5210 -0.7303
H -2.5738 -0.4441 1.0505
H -1.1711 0.9702 -2.2308
H 3.1678 0.3220 1.6905
O -0.9845 -1.6355 -0.8595
C 2.3063 -0.3248 1.8487
H -0.8838 1.5401 -0.5811
H 2.4839 -0.0180 -0.6302
C -2.7484 -0.3193 -0.0172

Rotational constants (GHz): 1.493, 0.827, 0.645

CC[Si@](C)(CC(=O)OC)[C@]1(C(F)F)CCCCN1, C12H23F2NO2Si

41
CC[Si@](C)(CC(=O)OC)[C@]1(C(F)F)CCCCN1 C12H23F2NO2Si
H -2.7467 3.0463 -0.3178
H 0.3342 -1.6870 1.7561
C 1.9290 0.6489 -0.9787
C 2.2919 -0.8595 1.7648
C 0.6389 -1.9843 -2.7407
H 4.4254 -3.1812 1.1167
H -1.9284 -0.4705 -2.0722
H -2.3424 1.8113 2.4430
H -3.9229 0.7730 0.0523
H 1.6312 -1.5879 -2.9554
H -3.8117 -0.0028 1.6225
C 4.1907 -2.1969 1.5049
H 0.5849 -2.9857 -3.1663
C -2.9283 1.9736 1.5321
C 0.8276 -0.7472 1.5047
C -3.2730 0.6261 0.9140
C 0.3724 -2.0123 -1.2326
H 4.7227 -1.4275 0.9511
C -2.1247 2.8102 0.5451
Si 0.5135 -0.3753 -0.3359
C -0.8711 2.0581 0.0962
O 2.7771 -2.0442 1.3375
N -2.0899 -0.1311 0.4826
H -0.0763 -1.3593 -3.2735
O 2.9881 -0.0011 2.2451
C -1.1373 0.6091 -0.3633
H 4.4571 -2.1243 2.5558
H 1.7450 0.9735 -2.0016
H -3.8415 2.4946 1.8247
C -1.6744 0.5470 -1.7786
H -0.6162 -2.4309 -1.0223
H -0.3609 2.6009 -0.7012
F -2.7919 1.3111 -1.9643
F -0.7499 1.0372 -2.6607
H 1.0900 -2.6814 -0.7487
H -1.8284 3.7567 0.9992
H 0.4424 0.0527 2.1352
H 2.0989 1.5291 -0.3588
H -1.6170 -0.4539 1.3160
H 2.8479 0.0591 -0.9688
H -0.1761 2.0260 0.9422

Rotational constants (GHz): 0.583, 0.256, 0.213

C=C[C@H]1CC[C@H](S)[C@@H](CC)C1, C10H18S

29
C=C[C@H]1CC[C@H](S)[C@@H](CC)C1 C10H18S
H -2.5269 -1.0987 1.3773
C 2.5916 1.3497 -1.4631
C -0.0701 -0.0114 -0.7862
C 2.4065 0.2622 -0.4126
H 1.9517 1.1997 -2.3311
H -4.2028 0.2320 -2.3568
C -1.4782 -0.0478 -0.1918
H -1.3715 -2.0820 0.4921
H -2.3902 -1.2788 -1.7718
H 3.1625 0.3827 0.3624
C -3.4939 0.4874 -1.5826
C 1.0282 0.2622 0.2459
H 3.6217 1.3699 -1.8158
H 1.1821 -1.7467 0.9880
C 0.9274 -0.7583 1.3864
H -0.0335 0.7444 -1.5712
H 2.5763 -0.7207 -0.8642
H -1.6977 0.9343 0.2418
H -0.5052 -1.5656 2.7692
C -1.5345 -1.0891 0.9241
H 0.1350 -0.9758 -1.2677
H -0.6848 0.1520 2.4592
C -2.4960 -0.3305 -1.2515
H -3.6248 1.4380 -1.0819
H 1.6264 0.6241 3.1792
S 2.1600 -0.5091 2.7055
C -0.4758 -0.8116 1.9828
H 2.3647 2.3321 -1.0462
H 0.8516 1.2553 0.6807

Rotational constants (GHz): 1.287, 0.603, 0.434